Enthalpies of homolysis, computed (gas phase, 298.15 K, from a machine-learned potential, ±2 kJ/mol)

O=C1C=C([SiH3])C(=O)O1:

bond: radicals formed; enthalpy of homolysis (kJ/mol)
- C-Si: O=C1[C]=CC(=O)O1 + [SiH3]; 446
- C-H: O=C1[C]=C([SiH3])C(=O)O1 + [H] (hydrogen atom); 492
- Si-H: O=C1C=C([SiH2])C(=O)O1 + [H] (hydrogen atom); 378

O=C1C=C(c2ccc(Cl)cc2)C(=O)O1:

- C-C: O=C1[C]=CC(=O)O1 + Clc1cc[c]cc1; 530
- C-Cl: O=C1C=C(c2cc[c]cc2)C(=O)O1 + [Cl] (chlorine atom); 405
- C-H: O=C1[C]=C(c2ccc(Cl)cc2)C(=O)O1 + [H] (hydrogen atom); 495
- C-H: O=C1C=C(c2[c]cc(Cl)cc2)C(=O)O1 + [H] (hydrogen atom); 471
- C-H: O=C1C=C(c2c[c]c(Cl)cc2)C(=O)O1 + [H] (hydrogen atom); 481

O=C1C=C(c2ccc(F)cc2)C(=O)O1:

- C-C: O=C1[C]=CC(=O)O1 + Fc1cc[c]cc1; 532
- C-F: O=C1C=C(c2cc[c]cc2)C(=O)O1 + [F] (fluorine atom); 530
- C-H: O=C1[C]=C(c2ccc(F)cc2)C(=O)O1 + [H] (hydrogen atom); 496
- C-H: O=C1C=C(c2[c]cc(F)cc2)C(=O)O1 + [H] (hydrogen atom); 477
- C-H: O=C1C=C(c2c[c]c(F)cc2)C(=O)O1 + [H] (hydrogen atom); 484

O=C1C=C(c2cccs2)C(=O)O1:

- C-C: O=C1[C]=CC(=O)O1 + [c]1cccs1; 557
- C-H: O=C1[C]=C(c2cccs2)C(=O)O1 + [H] (hydrogen atom); 499
- C-H: O=C1C=C(c2[c]ccs2)C(=O)O1 + [H] (hydrogen atom); 487
- C-H: O=C1C=C(c2c[c]cs2)C(=O)O1 + [H] (hydrogen atom); 486
- C-H: O=C1C=C(c2cc[c]s2)C(=O)O1 + [H] (hydrogen atom); 493

O=C1C=C(c2ccncc2)C(=O)O1:

- C-C: O=C1[C]=CC(=O)O1 + [c]1ccncc1; 520
- C-H: O=C1[C]=C(c2ccncc2)C(=O)O1 + [H] (hydrogen atom); 496
- C-H: O=C1C=C(c2[c]cncc2)C(=O)O1 + [H] (hydrogen atom); 472
- C-H: O=C1C=C(c2c[c]ncc2)C(=O)O1 + [H] (hydrogen atom); 451

O=CC1=CC(=O)OC1=O:

- C-C: [CH]=O (formyl radical) + O=C1[C]=CC(=O)O1; 417
- C-H: O=[C]C1=CC(=O)OC1=O + [H] (hydrogen atom); 339
- C-H: O=CC1=[C]C(=O)OC1=O + [H] (hydrogen atom); 504

C#CC1CC(Br)C(=O)O1:

- C-C: [C]#C + O=C1O[CH]CC1Br; 506
- C-Br: C#CC1C[CH]C(=O)O1 + [Br] (bromine atom); 262
- C-H: [C]#CC1CC(Br)C(=O)O1 + [H] (hydrogen atom); 561
- C-H: C#C[C]1CC(Br)C(=O)O1 + [H] (hydrogen atom); 364
- C-H: C#CC1[CH]C(Br)C(=O)O1 + [H] (hydrogen atom); 411
- C-H: C#CC1C[C](Br)C(=O)O1 + [H] (hydrogen atom); 388